Reduction of the azide with hydrogen with [H][H] by substituent, calculated (gas phase, 298.15 K, ±0.5 kcal/mol)

substituent: molecule | product | reaction enthalpy (kcal/mol)
bromo: [N-]=[N+]=NCBr | NCBr + N#N | -82.1
chloro: [N-]=[N+]=NCCl | NCCl + N#N | -82.0
methylsulfonyl: CS(=O)(=O)CN=[N+]=[N-] | CS(=O)(=O)CN + N#N | -79.9
carbamoyl: [N-]=[N+]=NCC(N)=O | NCC(N)=O + N#N | -78.6
methoxy: COCN=[N+]=[N-] | COCN + N#N | -78.5
cyanomethyl: N#CCCN=[N+]=[N-] | N#CCCN + N#N | -78.4
hydroxy: [N-]=[N+]=NCO | NCO + N#N | -78.3
carboxymethyl: [N-]=[N+]=NCCC(=O)O | NCCC(=O)O + N#N | -78.0
2-furyl: [N-]=[N+]=NCc1ccco1 | NCc1ccco1 + N#N | -77.4
hydroxymethyl: [N-]=[N+]=NCCO | NCCO + N#N | -77.4
propynyl: CC#CCN=[N+]=[N-] | CC#CCN + N#N | -77.4
4-pyridyl: [N-]=[N+]=NCc1ccncc1 | NCc1ccncc1 + N#N | -77.3
4-chlorophenyl: [N-]=[N+]=NCc1ccc(Cl)cc1 | NCc1ccc(Cl)cc1 + N#N | -76.6
2-thienyl: [N-]=[N+]=NCc1cccs1 | NCc1cccs1 + N#N | -76.5
methoxymethyl: COCCN=[N+]=[N-] | COCCN + N#N | -76.5
4-fluorophenyl: [N-]=[N+]=NCc1ccc(F)cc1 | NCc1ccc(F)cc1 + N#N | -76.5
vinyl: C=CCN=[N+]=[N-] | C=CCN + N#N | -76.3
isopropenyl: C=C(C)CN=[N+]=[N-] | C=C(C)CN + N#N | -76.1
dimethylphosphino: CP(C)CN=[N+]=[N-] | CP(C)CN + N#N | -75.8
tert-butyl: CC(C)(C)CN=[N+]=[N-] | CC(C)(C)CN + N#N | -75.2